**Acidities (calculated, gas phase, 298.15 K, ±0.02 eV)**

CC(C)(C)CS(C)(=O)=O:

ion formed: atom; deprotonation enthalpy (eV)
CC(C)(C)[CH-]S(C)(=O)=O: C; 15.910
[CH2-]S(=O)(=O)CC(C)(C)C: C; 15.916

NCCC1CC1:

[NH-]CCC1CC1: N; 17.202

C#CC(=N)CCl:

[C-]#CC(=N)CCl: C; 15.633

COC1CCN(CN)C1:

COC1CCN(C[NH-])C1: N; 16.874

CC(=O)NN1CCCC1:

CC(=O)[N-]N1CCCC1: N; 15.415
[CH2-]C(=O)NN1CCCC1: C; 16.239

CC(CO)C1CC1:

CC(C[O-])C1CC1: O; 16.278